# Computed heats of reaction (isolated molecules, 298.15 K, ±0.8 kcal/mol)

reaction	type	reaction enthalpy (kcal/mol)	Gibbs energy of reaction (kcal/mol)
C=CC(OC(=O)CC1CO1)C(=C)C + O (water) → C=CC(O)C(=C)C + O=C(O)CC1CO1 (carboxymethyloxirane)	hydrolysis of the C(=O)-O bond	3.5	1.2
C=CC(OC(=O)CC1CO1)C(=C)C + BrBr (bromine) → C=CC(OC(=O)CC1CO1)C(C)(Br)CBr	addition of bromine to the C=C bond	-29.2	-16.3
C=CC(OC(=O)CC1CO1)C(=C)C + Cl (hydrogen chloride) → C=C(C)C(OC(=O)CC1CO1)C(C)Cl	addition of hydrogen chloride to the C=C bond	-17.4	-6.4
C=CC(OC(=O)CC1CO1)C(=C)C + Br (hydrogen bromide) → C=C(C)C(CCBr)OC(=O)CC1CO1	addition of hydrogen bromide to the C=C bond	-18.3	-7.4
C=CC(OC(=O)CC1CO1)c1ccc(OC)cc1 + ClCl (chlorine) → C=CC(OC(=O)CC1CO1)c1ccc(OC)cc1Cl + Cl (hydrogen chloride)	chlorination of the aromatic ring	-28.2	-27.4
C=CC(OC(=O)CC1CO1)c1ccc(OC)cc1 + O (water) → COc1ccc(C(OC(=O)CC2CO2)C(C)O)cc1	addition of water to the C=C bond	-14.3	-2.6
C=CC(OC(=O)CC1CO1)c1ccc(OC)cc1 + Cl (hydrogen chloride) → COc1ccc(C(CCCl)OC(=O)CC2CO2)cc1	addition of hydrogen chloride to the C=C bond	-16.3	-5.2
C=CC(OC(=O)CC1CO1)c1ccc(OC)cc1 + O (water) → C=CC(OC(=O)CC(O)CO)c1ccc(OC)cc1	opening of the epoxide with water	-25.5	-14.1
C=CC(OC(=O)CC=O)N(C)C + O (water) → C=CC(O)N(C)C + O=CCC(=O)O	hydrolysis of the C(=O)-O bond	4.3	2.2
C=CC(OC(=O)CC=O)N(C)C + O (water) → CC(O)C(OC(=O)CC=O)N(C)C	addition of water to the C=C bond	-13.2	-1.4
C=CC(OC(=O)CC=O)N(C)C + CO (methanol) → C=CC(OC(=O)CC(O)OC)N(C)C	addition of methanol to the carbonyl group	-13.2	-0.2
C=CC(OC(=O)CC=O)N(C)C + C=CC=C (1,3-butadiene) → CN(C)C(OC(=O)CC=O)C1CC=CCC1	Diels-Alder reaction with 1,3-butadiene	-40.8	-25.9
C=CC(OC(=O)CCC#N)C1CCC1 + Cl (hydrogen chloride) → CC(Cl)C(OC(=O)CCC#N)C1CCC1	addition of hydrogen chloride to the C=C bond	-17.5	-6.4
C=CC(OC(=O)CCC#N)C1CCC1 + BrBr (bromine) → N#CCCC(=O)OC(C(Br)CBr)C1CCC1	addition of bromine to the C=C bond	-28.7	-15.3
C=CC(OC(=O)CCC#N)C1CCC1 + Br (hydrogen bromide) → CC(Br)C(OC(=O)CCC#N)C1CCC1	addition of hydrogen bromide to the C=C bond	-19.8	-7.4
C=CC(OC(=O)CCC#N)C1CCC1 + O (water) → C=CC(OC(=O)CCC(N)=O)C1CCC1	addition of water to the C≡N bond	-18.8	-6.5